## Computed conformers (gas phase, atoms numbered as in the SMILES, hydrogens last, ±0.4 kJ/mol)

### C[C@]1(C#N)CN[C@H](C(F)(F)F)[C@@H]2CCCN[C@@H]21

conformer: shape | energy above the lowest (kJ/mol)
1: N6-C7-C8-F9 -52°; C1 on C2 axial; C3 on C2 equatorial; C8 on C7 equatorial; C13 on C12 axial; N16 on C17 equatorial; C7 on C12 equatorial; C2 on C17 axial | 0.0
2: N6-C7-C8-F9 -176° | 4.5
3: N6-C7-C8-F9 -174° | 10.7
4: N6-C7-C8-F9 165° | 24.5

### C[C@]1(C#N)CNC[C@@H]2CCN[C@@H]21

1: C1 on C2 equatorial; C3 on C2 axial; C9 on C8 equatorial; N11 on C12 axial | 0.0
2: C1 on C2 equatorial; C3 on C2 axial; C9 on C8 equatorial; N11 on C12 axial | 4.7
3: C1 on C2 axial; C3 on C2 equatorial; C9 on C8 axial; N11 on C12 equatorial | 16.7
4: differs in other angles | 18.2
5: differs in other angles | 28.6